A relaxed molecule, calculated positions (Å). Atoms in the order of the SMILES, hydrogens last

23
C7H13NO2
O -1.541 3.461 0.847
C -0.214 3.911 0.658
C 0.543 3.058 -0.356
C 0.724 1.664 0.147
C 0.057 0.596 -0.311
C 0.252 -0.735 0.245
N -0.386 -1.744 -0.196
C -0.114 -3.034 0.409
C 0.119 -4.044 -0.702
O -1.003 -4.122 -1.556
H -1.509 2.527 1.064
H -0.293 4.934 0.297
H 0.330 3.930 1.609
H -0.011 3.051 -1.294
H 1.517 3.518 -0.538
H 1.419 1.526 0.971
H -0.647 0.684 -1.130
H 0.976 -0.827 1.064
H -1.000 -3.336 0.970
H 0.746 -3.005 1.090
H 0.272 -5.035 -0.281
H 1.017 -3.764 -1.261
H -1.256 -3.213 -1.744

Bonds of each atom but hydrogen, with their lengths:
O1: C2 1.414, H11 0.959
C2: O1 1.414, C3 1.526, H12 1.088, H13 1.096
C3: C2 1.526, C4 1.493, H14 1.089, H15 1.092
C4: C3 1.493, C5 1.340, H16 1.087
C5: C4 1.340, C6 1.456, H17 1.084
C6: C5 1.456, N7 1.273, H18 1.097
N7: C6 1.273, C8 1.451
C8: N7 1.451, C9 1.519, H19 1.091, H20 1.097
C9: C8 1.519, O10 1.412, H21 1.088, H22 1.094
O10: C9 1.412, H23 0.962

Double bonds: C4=C5, C6=N7

SMILES: OCC/C=C/C=N/CCO